Calculated positions (nm) and forces (kJ/mol/nm, ±9), distorted molecules. Atoms in the order of the SMILES, hydrogens last

FC(F)(F)[C@H]1C[C@H]1C1CCC1

Energy above the relaxed shape: 313.5 kJ/mol

atom x y z Fx Fy Fz
F1 0.1794 0.0543 0.1988 1131 1603 -4
C2 0.0935 -0.0367 0.2296 -3263 53 -2241
F3 0.1198 -0.0955 0.3355 2296 -2004 4833
F4 -0.0280 0.0290 0.2683 1157 -469 -1699
C5 0.0910 -0.1447 0.1240 -7832 5865 -283
C6 -0.0445 -0.1997 0.0915 6556 -5932 -5083
C7 0.0282 -0.1123 -0.0048 -1708 2506 -2459
C8 -0.0409 0.0319 -0.0331 756 -780 -832
C9 0.0551 0.1438 -0.0953 1525 518 2189
C10 -0.0574 0.1856 -0.1884 2649 1018 -2947
C11 -0.1219 0.0562 -0.1767 -1019 -4607 1267
H12 0.1663 -0.1978 0.1233 7017 -4971 275
H13 -0.0508 -0.3073 0.0496 -69 1734 1400
H14 -0.1173 -0.1586 0.1308 -6719 3240 3776
H15 0.0649 -0.1564 -0.1003 -50 227 1044
H16 -0.1029 0.0604 0.0586 974 25 -1417
H17 0.1470 0.1040 -0.1479 -1200 -41 428
H18 0.0996 0.2178 -0.0172 -939 -886 -1374
H19 -0.0293 0.2294 -0.2912 -257 -1049 1211
H20 -0.1136 0.2595 -0.1493 -1825 2341 1661
H21 -0.0759 -0.0224 -0.2468 -877 1088 744
H22 -0.2358 0.0403 -0.1678 1695 518 -489

COC/C=C\C=N\CF

Energy above the relaxed shape: 108.4 kJ/mol

atom x y z Fx Fy Fz
C1 0.1710 0.1230 -0.1764 1499 3696 -413
O2 0.2539 0.1035 -0.0611 1016 1700 -2372
C3 0.1943 0.0323 0.0368 -2428 1158 959
C4 0.0772 0.1089 0.1028 2663 -374 -109
C5 -0.0467 0.0685 0.1160 1181 -657 -971
C6 -0.1000 -0.0488 0.0621 -3787 -1420 -612
N7 -0.2296 -0.0735 0.0771 3062 997 1086
C8 -0.2807 -0.1932 0.0336 -3088 -75 -3314
F9 -0.1996 -0.2751 -0.0450 535 -71 508
H10 0.2323 0.1880 -0.2551 -1006 -1414 1761
H11 0.0826 0.1871 -0.1524 461 -724 -51
H12 0.1435 0.0351 -0.2260 -459 -1560 -385
H13 0.1603 -0.0551 -0.0072 -835 -2095 -361
H14 0.2650 0.0107 0.1111 1066 -294 972
H15 0.1074 0.1980 0.1551 73 367 -91
H16 -0.1086 0.1281 0.1678 -2301 1796 1722
H17 -0.0455 -0.1142 -0.0015 738 -520 -150
H18 -0.3256 -0.2530 0.1134 315 129 -51
H19 -0.3658 -0.1639 -0.0459 1294 -640 1872

CC(=O)[C@H](O)CC(=O)CCCl

Energy above the relaxed shape: 88.4 kJ/mol

atom x y z Fx Fy Fz
C1 -0.0894 -0.3020 -0.0839 -2968 2885 1457
C2 -0.0149 -0.1942 -0.0058 -4728 -1261 31
O3 0.0990 -0.1730 -0.0159 4091 759 -362
C4 -0.1032 -0.1129 0.0898 -852 838 739
O5 -0.2378 -0.0825 0.0409 1605 -787 528
C6 -0.0285 0.0151 0.1305 143 272 2186
C7 0.0081 0.1018 0.0136 -1315 426 -825
O8 -0.0692 0.1094 -0.0835 1270 -166 1168
C9 0.1361 0.1847 0.0231 -790 -2473 -882
C10 0.1437 0.2722 -0.0973 -678 2196 2816
Cl11 0.2853 0.3699 -0.0773 1495 1113 -11
H12 -0.0237 -0.3623 -0.1311 1841 -1923 -1507
H13 -0.1615 -0.3546 -0.0173 609 215 -465
H14 -0.1555 -0.2431 -0.1553 779 -854 572
H15 -0.1170 -0.1733 0.1816 -34 134 -495
H16 -0.2187 -0.0173 -0.0265 -191 432 -427
H17 -0.0917 0.0762 0.2095 1029 -1039 -1666
H18 0.0666 -0.0123 0.1855 -989 211 -560
H19 0.2189 0.1065 0.0286 -732 1219 14
H20 0.1295 0.2415 0.1130 277 362 748
H21 0.0610 0.3444 -0.1031 66 -628 -32
H22 0.1567 0.2236 -0.1836 73 -1930 -3027

C=C[C@H](S/C=C/P(C)C)[C@@H]1CO1

Energy above the relaxed shape: 1121.1 kJ/mol

atom x y z Fx Fy Fz
C1 -0.2135 -0.1050 -0.2170 8050 8502 -439
C2 -0.2061 0.0244 -0.1716 -6357 -2603 3676
C3 -0.0982 0.1141 -0.1526 35 1713 583
S4 -0.0713 0.1648 0.0207 2036 -2350 1096
C5 0.0202 0.0094 0.0798 -27799 9524 -25231
C6 0.0973 -0.0283 0.1397 24855 -11532 22234
P7 0.1552 -0.1913 0.2031 -8537 -2976 -2108
C8 0.3128 -0.1657 0.2145 8237 -429 725
C9 0.0917 -0.2063 0.3884 2655 1952 -2120
C10 -0.1434 0.2484 -0.1994 -1799 3936 -1706
C11 -0.1280 0.2701 -0.3406 -521 3769 -4657
O12 -0.0413 0.3494 -0.2549 -647 -2675 616
H13 -0.2860 -0.1589 -0.2095 -8078 -5623 912
H14 -0.1318 -0.1360 -0.2754 1013 -745 -539
H15 -0.3055 0.0588 -0.0936 2505 -953 -2462
H16 -0.0266 0.0664 -0.2163 1811 757 116
H17 -0.0278 -0.0896 -0.0193 732 2293 2513
H18 0.1402 0.0364 0.2111 945 1396 1033
H19 0.3690 -0.1571 0.1098 -1296 373 2279
H20 0.3350 -0.0898 0.2933 690 -73 -838
H21 0.3564 -0.2657 0.2538 -448 1500 -365
H22 0.1429 -0.1111 0.4247 -1110 -1380 715
H23 -0.0112 -0.2254 0.4049 -991 738 -202
H24 0.1382 -0.2989 0.4159 832 -173 497
H25 -0.2367 0.3200 -0.1587 2462 -2689 -277
H26 -0.0868 0.1992 -0.4197 -14 463 1672
H27 -0.1878 0.3579 -0.4124 740 -2713 2277